**Conformers of C[C@H]1CC[C@H](/N=C\c2ccccc2)CNCS1 (computed, isolated molecules, atoms numbered as in the SMILES, hydrogens last, machine-learned potential, ±0.4 kJ/mol)**

conformer	shape	relative energy (kJ/mol)
1	C4-C5-N6-C7 128°; N6-C7-C8-C9 -140°	0.00
2	C4-C5-N6-C7 115°; N6-C7-C8-C9 -50°	0.59
3	C4-C5-N6-C7 81°; N6-C7-C8-C9 -114°	3.50
4	C4-C5-N6-C7 129°; N6-C7-C8-C9 -136°	4.73